Geometry (computed, isolated molecules, Å, at the energy minimum):

19
C6H10F2O
C -0.04 0.44 0.59
C -1.35 -1.46 0.30
H -1.34 -2.62 -1.54
H -0.83 0.89 1.20
H 2.45 1.60 -1.54
H -0.71 -2.12 0.90
H 0.12 2.11 -0.81
H 2.12 1.81 1.53
H 2.52 0.21 -0.36
C 1.88 2.14 0.54
F -3.02 -1.58 -1.35
F -2.59 -3.38 -0.18
C -2.02 -2.29 -0.76
H 2.05 3.20 0.36
O -0.61 -0.47 -0.34
H -2.13 -1.04 0.96
C 2.12 1.19 -0.60
H 0.64 -0.10 1.26
C 0.72 1.49 -0.16
SMILES: FC(F)COCC1CC1